**Deprotonation enthalpies (computed, isolated molecules, 298.15 K, machine-learned potential, ±0.4 kcal/mol)**

**CCNC(C)=O**

ion formed: atom | deprotonation enthalpy (kcal/mol)
CC[N-]C(C)=O: N | 361.1
[CH2-]C(=O)NCC: C | 377.7

**CCO (ethanol)**

CC[O-]: O | 379.1

**CCOC(C)=O (ethyl acetate)**

[CH2-]C(=O)OCC: C | 373.1

**CCS(C)(=O)=O**

[CH2-]S(=O)(=O)CC: C | 367.2
C[CH-]S(C)(=O)=O: C | 370.7

**CCS(C)=O**

[CH2-]S(=O)CC: C | 375.3
C[CH-]S(C)=O: C | 379.6